**Calculated reaction enthalpies from bond strengths (isolated molecules, 298.15 K, bond dissociation enthalpies in kJ/mol, machine-learned potential, ±2 kJ/mol)**

CC(=O)OC(O)CC=O + O (water) -> CC(=O)OC(O)O + CC=O (acetaldehyde); broken C-C in CC(=O)OC(O)CC=O 350, O-H in O (water) 496; formed C-O in CC(=O)OC(O)O 435, C-H in CC=O (acetaldehyde) 399; ΔH 846 - 834 = 12 kJ/mol